## Calculated bonds broken and formed (gas phase, 298.15 K, bond dissociation enthalpies in kJ/mol, ±2 kJ/mol)

CC(=O)CCC(=O)C(O)NC(C)=O + [H][H] → CC(=O)CCC(=O)C(N)O + CC=O; broken N-C in CC(=O)CCC(=O)C(O)NC(C)=O 404.7, H-H in [H][H] 435.4; formed N-H in CC(=O)CCC(=O)C(N)O 425.0, C-H in CC=O 372.9; ΔH 840.1 - 797.9 = 42.2 kJ/mol

CC(=O)NCC(=O)C(O)S(C)(=O)=O + O → CS(=O)(=O)O + CC(=O)NCC(=O)CO; broken S-C in CC(=O)NCC(=O)C(O)S(C)(=O)=O 220.1, O-H in O 496.4; formed S-O in CS(=O)(=O)O 378.3, C-H in CC(=O)NCC(=O)CO 337.4; ΔH 716.5 - 715.7 = 0.8 kJ/mol

CC(=O)OC(O)C(C)=O + O → CC(=O)O + CC(=O)OCO; broken C-C in CC(=O)OC(O)C(C)=O 334.6, O-H in O 496.4; formed C-O in CC(=O)O 457.5, C-H in CC(=O)OCO 410.4; ΔH 831.0 - 867.9 = -36.9 kJ/mol

CC(C)(C)CC(=O)C(O)C=O + O → CC(C)(C)CC(=O)C(O)C(=O)O + [H][H]; broken C-H in CC(C)(C)CC(=O)C(O)C=O 379.5, O-H in O 496.4; formed C-O in CC(C)(C)CC(=O)C(O)C(=O)O 462.4, H-H in [H][H] 435.4; ΔH 875.9 - 897.8 = -21.9 kJ/mol

CC(C)C(O)C(=O)CC#N + Cl → N#CCC(=O)C(O)Cl + CCC; broken C-C in CC(C)C(O)C(=O)CC#N 285.6, Cl-H in Cl 431.1; formed C-Cl in N#CCC(=O)C(O)Cl 270.2, C-H in CCC 411.8; ΔH 716.7 - 682.0 = 34.7 kJ/mol